# Calculated acidities (gas phase, 298.15 K, from a machine-learned potential, ±0.02 eV)

## C=CC(C)(C)CC(=O)O

ion formed: atom | deprotonation enthalpy (eV)
- C=CC(C)(C)CC(=O)[O-]: O | 14.853
- C=CC(C)(C)[CH-]C(=O)O: C | 15.796

## C=CC(C)(C)CC(=O)OC

- C=CC(C)(C)[CH-]C(=O)OC: C | 16.010

## C=CC(C)(C)CC(C)=O

- C=CC(C)(C)[CH-]C(C)=O: C | 15.678
- C=CC(C)(C)CC([CH2-])=O: C | 15.785

## C=CC(C)(C)CC(N)=O

- C=CC(C)(C)CC([NH-])=O: N | 15.532
- C=CC(C)(C)[CH-]C(N)=O: C | 16.077